Relaxed molecules: computed positions (Å); atoms in the order of the SMILES, hydrogens last

atom x y z
N1 2.286 1.541 0.329
C2 1.243 0.579 0.536
N3 1.214 -0.568 -0.379
C4 0.189 0.486 -0.491
C5 -1.209 0.088 -0.166
C6 -1.794 -1.134 -0.818
C7 -1.465 -1.144 0.650
H8 1.974 2.468 0.583
H9 3.091 1.326 0.902
H10 0.979 0.310 1.552
H11 1.920 -0.397 -1.087
H12 0.304 1.170 -1.325
H13 -1.886 0.919 -0.010
H14 -1.135 -1.697 -1.463
H15 -2.831 -1.109 -1.113
H16 -0.599 -1.718 0.944
H17 -2.281 -1.120 1.355

Bonds of each atom but hydrogen, with their lengths:
N1: C2 1.434, H8 1.011, H9 1.011
C2: N1 1.434, N3 1.468, C4 1.475, H10 1.084
N3: C2 1.468, C4 1.474, H11 1.014
C4: C2 1.475, N3 1.474, C5 1.489, H12 1.085
C5: C4 1.489, C6 1.504, C7 1.500, H13 1.083
C6: C5 1.504, C7 1.504, H14 1.080, H15 1.078
C7: C5 1.500, C6 1.504, H16 1.080, H17 1.079

SMILES: N[C@@H]1N[C@H]1C1CC1


atom x y z
C1 1.093 -1.076 -2.404
P2 0.174 -0.928 -0.834
C3 1.054 -2.143 0.219
C4 0.934 0.659 -0.213
O5 0.590 1.717 -1.080
C6 0.585 0.919 1.249
O7 -0.716 0.431 1.639
P8 -2.044 1.038 1.032
O9 -1.796 2.218 0.200
O10 -2.989 1.299 2.261
O11 -2.762 -0.187 0.384
H12 0.799 -1.991 -2.915
H13 0.838 -0.226 -3.035
H14 2.172 -1.087 -2.240
H15 0.875 -3.147 -0.162
H16 2.130 -1.961 0.229
H17 0.668 -2.094 1.236
H18 2.022 0.559 -0.271
H19 -0.294 2.032 -0.826
H20 0.652 1.988 1.448
H21 1.273 0.385 1.900
H22 -3.118 2.241 2.399
H23 -2.142 -0.647 -0.216

Bonds of each atom but hydrogen, with their lengths:
C1: P2 1.825, H12 1.088, H13 1.089, H14 1.091
P2: C1 1.825, C3 1.833, C4 1.866
C3: P2 1.833, H15 1.089, H16 1.091, H17 1.089
C4: P2 1.866, O5 1.410, C6 1.525, H18 1.094
O5: C4 1.410, H19 0.972
C6: C4 1.525, O7 1.443, H20 1.089, H21 1.087
O7: C6 1.443, P8 1.581
P8: O7 1.581, O9 1.465, O10 1.572, O11 1.561
O9: P8 1.465
O10: P8 1.572, H22 0.961
O11: P8 1.561, H23 0.978

Double bond: P8=O9

SMILES: CP(C)[C@@H](O)COP(=O)(O)O


atom x y z
N1 1.209 0.802 1.768
C2 0.827 1.799 0.774
C3 -0.508 1.416 0.157
N4 -0.360 0.170 -0.575
C5 -1.031 -0.828 -0.174
C6 -0.920 -2.156 -0.865
N7 -0.040 -2.185 -1.887
O8 -1.585 -3.103 -0.489
H9 2.029 1.103 2.275
H10 1.453 -0.066 1.310
H11 0.707 2.757 1.278
H12 1.560 1.930 -0.028
H13 -0.807 2.184 -0.556
H14 -1.263 1.335 0.944
H15 -1.724 -0.806 0.668
H16 0.040 -3.020 -2.437
H17 0.410 -1.331 -2.165

Bonds of each atom but hydrogen, with their lengths:
N1: C2 1.459, H9 1.010, H10 1.011
C2: N1 1.459, C3 1.520, H11 1.089, H12 1.094
C3: C2 1.520, N4 1.453, H13 1.090, H14 1.094
N4: C3 1.453, C5 1.268
C5: N4 1.268, C6 1.501, H15 1.091
C6: C5 1.501, N7 1.349, O8 1.217
N7: C6 1.349, H16 1.003, H17 1.005
O8: C6 1.217

Double bonds: N4=C5, C6=O8

SMILES: NCC/N=C/C(N)=O


atom x y z
C1 2.423 1.817 -0.117
C2 2.714 0.523 -0.010
C3 1.907 -0.571 -0.646
C4 1.219 -1.425 0.396
C5 1.511 -2.701 0.507
O6 1.768 -3.835 0.606
C7 0.184 -0.801 1.304
C8 -0.962 -0.198 0.524
C9 -1.252 1.160 0.623
C10 -2.302 1.717 -0.102
C11 -3.072 0.917 -0.938
C12 -2.785 -0.442 -1.045
C13 -1.736 -0.992 -0.322
H14 3.026 2.573 0.367
H15 1.572 2.151 -0.698
H16 3.564 0.208 0.586
H17 2.548 -1.195 -1.270
H18 1.150 -0.130 -1.298
H19 -0.196 -1.550 2.000
H20 0.657 -0.018 1.901
H21 -0.649 1.785 1.268
H22 -2.515 2.773 -0.016
H23 -3.886 1.347 -1.504
H24 -3.379 -1.069 -1.696
H25 -1.506 -2.046 -0.418

Bonds of each atom but hydrogen, with their lengths:
C1: C2 1.331, H14 1.081, H15 1.083
C2: C1 1.331, C3 1.501, H16 1.085
C3: C2 1.501, C4 1.513, H17 1.091, H18 1.092
C4: C3 1.513, C5 1.314, C7 1.512
C5: C4 1.314, O6 1.167
O6: C5 1.167
C7: C4 1.512, C8 1.512, H19 1.091, H20 1.092
C8: C7 1.512, C9 1.392, C13 1.395
C9: C8 1.392, C10 1.392, H21 1.082
C10: C9 1.392, C11 1.390, H22 1.081
C11: C10 1.390, C12 1.393, H23 1.081
C12: C11 1.393, C13 1.388, H24 1.082
C13: C8 1.395, C12 1.388, H25 1.083

Double bonds: C1=C2, C4=C5, C5=O6
Aromatic bonds: C8:C9, C8:C13, C9:C10, C10:C11, C11:C12, C12:C13

SMILES: C=CCC(=C=O)Cc1ccccc1


atom x y z
O1 -1.433 0.229 -2.327
C2 -0.405 0.696 -1.922
O3 0.212 1.761 -2.434
C4 0.332 0.125 -0.722
N5 -0.566 -0.041 0.343
C6 0.014 -0.427 1.589
C7 -0.502 0.190 2.805
O8 0.739 0.608 2.225
N9 0.958 -1.201 -1.239
O10 1.811 -1.080 -2.100
O11 0.555 -2.243 -0.761
H12 -0.315 2.060 -3.187
H13 1.186 0.733 -0.441
H14 -1.370 -0.594 0.079
H15 0.496 -1.398 1.635
H16 -0.411 -0.329 3.748
H17 -1.306 0.908 2.708

Bonds of each atom but hydrogen, with their lengths:
O1: C2 1.200
C2: O1 1.200, O3 1.333, C4 1.520
O3: C2 1.333, H12 0.967
C4: C2 1.520, N5 1.403, N9 1.555, H13 1.085
N5: C4 1.403, C6 1.428, H14 1.011
C6: N5 1.428, C7 1.458, O8 1.415, H15 1.085
C7: C6 1.458, O8 1.432, H16 1.080, H17 1.082
O8: C6 1.415, C7 1.432
N9: C4 1.555, O10 1.218, O11 1.215
O10: N9 1.218
O11: N9 1.215

Double bonds: O1=C2, N9=O10

SMILES: O=C(O)[C@@H](N[C@@H]1CO1)[N+](=O)[O-]


atom x y z
C1 -2.170 2.806 -1.392
C2 -1.228 1.736 -0.925
O3 -0.280 1.360 -1.570
C4 -1.552 1.122 0.438
N5 -0.378 0.699 1.157
C6 0.465 1.682 1.543
O7 0.257 2.864 1.337
C8 -0.057 -0.708 1.312
C9 0.418 -1.370 0.038
C10 0.892 -2.838 0.135
C11 2.005 -2.489 -0.877
C12 1.811 -0.999 -0.513
H13 -1.967 3.062 -2.427
H14 -3.206 2.487 -1.276
H15 -2.026 3.681 -0.757
H16 -2.196 0.257 0.269
H17 -2.105 1.851 1.031
H18 1.352 1.312 2.076
H19 -0.936 -1.226 1.706
H20 0.726 -0.781 2.070
H21 -0.329 -1.259 -0.750
H22 1.310 -3.044 1.122
H23 0.185 -3.623 -0.122
H24 1.687 -2.689 -1.898
H25 2.988 -2.927 -0.719
H26 1.852 -0.257 -1.305
H27 2.480 -0.703 0.298

Bonds of each atom but hydrogen, with their lengths:
C1: C2 1.500, H13 1.085, H14 1.090, H15 1.091
C2: C1 1.500, O3 1.207, C4 1.530
O3: C2 1.207
C4: C2 1.530, N5 1.440, H16 1.092, H17 1.090
N5: C4 1.440, C6 1.351, C8 1.451
C6: N5 1.351, O7 1.218, H18 1.099
O7: C6 1.218
C8: N5 1.451, C9 1.512, H19 1.094, H20 1.092
C9: C8 1.512, C10 1.546, C12 1.543, H21 1.091
C10: C9 1.546, C11 1.544, H22 1.091, H23 1.087
C11: C10 1.544, C12 1.546, H24 1.088, H25 1.088
C12: C9 1.543, C11 1.546, H26 1.086, H27 1.092

Double bonds: C2=O3, C6=O7

SMILES: CC(=O)CN(C=O)CC1CCC1


atom x y z
C1 0.047 1.774 -2.894
O2 0.363 1.008 -1.740
C3 -0.636 0.660 -0.875
C4 -2.032 1.109 -1.175
N5 -0.369 -0.027 0.152
C6 1.024 -0.415 0.365
N7 1.207 -1.192 1.565
C8 0.853 -0.437 2.755
C9 0.478 -2.446 1.513
H10 0.989 1.928 -3.410
H11 -0.636 1.241 -3.553
H12 -0.377 2.741 -2.629
H13 -2.676 0.740 -0.385
H14 -2.098 2.195 -1.214
H15 -2.377 0.720 -2.132
H16 1.377 -1.005 -0.484
H17 1.651 0.477 0.433
H18 1.424 0.490 2.778
H19 -0.215 -0.189 2.795
H20 1.110 -1.021 3.638
H21 -0.609 -2.301 1.473
H22 0.784 -3.007 0.630
H23 0.719 -3.039 2.395

Bonds of each atom but hydrogen, with their lengths:
C1: O2 1.421, H10 1.085, H11 1.089, H12 1.089
O2: C1 1.421, C3 1.367
C3: O2 1.367, C4 1.497, N5 1.264
C4: C3 1.497, H13 1.084, H14 1.089, H15 1.089
N5: C3 1.264, C6 1.462
C6: N5 1.462, N7 1.441, H16 1.092, H17 1.092
N7: C6 1.441, C8 1.453, C9 1.451
C8: N7 1.453, H18 1.089, H19 1.097, H20 1.089
C9: N7 1.451, H21 1.097, H22 1.090, H23 1.090

Double bond: C3=N5

SMILES: CO/C(C)=N\CN(C)C


atom x y z
C1 -3.317 -0.178 -0.364
C2 -2.267 0.356 -0.107
C3 -1.039 1.006 0.225
C4 -1.059 2.240 0.877
C5 0.139 2.848 1.210
C6 1.324 2.198 0.889
N7 1.368 1.018 0.267
C8 0.214 0.432 -0.067
P9 0.342 -1.162 -0.961
C10 2.107 -1.402 -1.174
C11 -0.157 -2.381 0.267
O12 -0.438 -1.199 -2.212
H13 -4.228 -0.659 -0.624
H14 -2.007 2.701 1.111
H15 0.159 3.804 1.711
H16 2.281 2.638 1.139
H17 2.637 -1.364 -0.226
H18 2.245 -2.374 -1.647
H19 2.495 -0.628 -1.830
H20 -1.204 -2.219 0.520
H21 0.454 -2.305 1.165
H22 -0.050 -3.374 -0.168

Bonds of each atom but hydrogen, with their lengths:
C1: C2 1.206, H13 1.062
C2: C1 1.206, C3 1.429
C3: C2 1.429, C4 1.396, C8 1.409
C4: C3 1.396, C5 1.384, H14 1.080
C5: C4 1.384, C6 1.389, H15 1.080
C6: C5 1.389, N7 1.335, H16 1.083
N7: C6 1.335, C8 1.337
C8: C3 1.409, N7 1.337, P9 1.832
P9: C8 1.832, C10 1.794, C11 1.801, O12 1.475
C10: P9 1.794, H17 1.087, H18 1.090, H19 1.086
C11: P9 1.801, H20 1.089, H21 1.089, H22 1.089
O12: P9 1.475

Double bond: P9=O12
Triple bond: C1#C2
Aromatic bonds: C3:C4, C3:C8, C4:C5, C5:C6, C6:N7, N7:C8

SMILES: C#Cc1cccnc1P(C)(C)=O